Reaction enthalpies from bond strengths, calculated (isolated molecules, 298.15 K, bond dissociation enthalpies in kJ/mol, machine-learned potential, ±2 kJ/mol):

O=C(O)CS(=O)(=O)NCCO + N (ammonia) → NC(=O)CS(=O)(=O)NCCO + O (water): ΔH -28.5 kJ/mol
  broken: C-O in O=C(O)CS(=O)(=O)NCCO 462.9, N-H in N (ammonia) 448.6
  formed: C-N in NC(=O)CS(=O)(=O)NCCO 443.6, O-H in O (water) 496.4